# Calculated conformers of SC[SiH2]Oc1ccccc1 (isolated molecules, atoms numbered as in the SMILES, hydrogens last, ±0.4 kJ/mol)

| conformer | shape | relative energy (kJ/mol) |
| --- | --- | --- |
| 1 | H11-S1-C2-Si3 55°; S1-C2-Si3-O4 -178°; C2-Si3-O4-C5 62°; Si3-O4-C5-C6 -167° | 0.00 |
| 2 | H11-S1-C2-Si3 -57°; S1-C2-Si3-O4 176°; C2-Si3-O4-C5 178°; Si3-O4-C5-C6 1° | 0.02 |
| 3 | H11-S1-C2-Si3 54°; S1-C2-Si3-O4 -51°; C2-Si3-O4-C5 -47°; Si3-O4-C5-C6 149° | 0.16 |
| 4 | H11-S1-C2-Si3 55°; S1-C2-Si3-O4 -173°; C2-Si3-O4-C5 -66°; Si3-O4-C5-C6 170° | 0.25 |
| 5 | H11-S1-C2-Si3 -48°; S1-C2-Si3-O4 59°; C2-Si3-O4-C5 -178°; Si3-O4-C5-C6 2° | 0.34 |